Conformers (calculated, isolated molecules, atoms numbered as in the SMILES, hydrogens last, machine-learned potential, ±0.4 kJ/mol):

**C=C(C)CN(C)/C=C\Cl**

| conformer | shape | ΔE (kJ/mol) |
| --- | --- | --- |
| 1 | C1-C2-C4-N5 -120°; C2-C4-N5-C6 63°; C4-N5-C7-C8 154° | 0.0 |
| 2 | C1-C2-C4-N5 123°; C2-C4-N5-C6 -72°; C4-N5-C7-C8 -54° | 1.2 |
| 3 | C1-C2-C4-N5 9°; C2-C4-N5-C6 77°; C4-N5-C7-C8 156° | 1.8 |
| 4 | C1-C2-C4-N5 -4°; C2-C4-N5-C6 -80°; C4-N5-C7-C8 9° | 2.0 |

**C=C(C)CN(C)/C=C\O**

| conformer | shape | ΔE (kJ/mol) |
| --- | --- | --- |
| 1 | C1-C2-C4-N5 129°; C2-C4-N5-C6 176°; C4-N5-C7-C8 134°; C7-C8-O9-H22 -3° | 0.0 |
| 2 | C1-C2-C4-N5 11°; C2-C4-N5-C6 77°; C4-N5-C7-C8 107°; C7-C8-O9-H22 2° | 3.7 |
| 3 | C1-C2-C4-N5 11°; C2-C4-N5-C6 -166°; C4-N5-C7-C8 -138°; C7-C8-O9-H22 3° | 5.5 |
| 4 | C1-C2-C4-N5 116°; C2-C4-N5-C6 -53°; C4-N5-C7-C8 94°; C7-C8-O9-H22 6° | 9.1 |
| 5 | C1-C2-C4-N5 116°; C2-C4-N5-C6 104°; C4-N5-C7-C8 75°; C7-C8-O9-H22 5° | 13.3 |

**C=C(C)CN(C)/C=C/OC**

| conformer | shape | ΔE (kJ/mol) |
| --- | --- | --- |
| 1 | C1-C2-C4-N5 117°; C2-C4-N5-C6 -58°; C4-N5-C7-C8 -145°; C7-C8-O9-C10 -4° | 0.0 |
| 2 | C1-C2-C4-N5 -117°; C2-C4-N5-C6 59°; C4-N5-C7-C8 150°; C7-C8-O9-C10 138° | 2.8 |
| 3 | C1-C2-C4-N5 -7°; C2-C4-N5-C6 -72°; C4-N5-C7-C8 -152°; C7-C8-O9-C10 -3° | 3.4 |
| 4 | C1-C2-C4-N5 -14°; C2-C4-N5-C6 -76°; C4-N5-C7-C8 143°; C7-C8-O9-C10 142° | 5.0 |

**C=C(C)CN(C)/C=C\OC**

| conformer | shape | ΔE (kJ/mol) |
| --- | --- | --- |
| 1 | C1-C2-C4-N5 -117°; C2-C4-N5-C6 59°; C4-N5-C7-C8 -13°; C7-C8-O9-C10 153° | 0.0 |
| 2 | C1-C2-C4-N5 3°; C2-C4-N5-C6 78°; C4-N5-C7-C8 -10°; C7-C8-O9-C10 137° | 0.1 |
| 3 | C1-C2-C4-N5 126°; C2-C4-N5-C6 -64°; C4-N5-C7-C8 -30°; C7-C8-O9-C10 153° | 0.5 |
| 4 | C1-C2-C4-N5 119°; C2-C4-N5-C6 -59°; C4-N5-C7-C8 -158°; C7-C8-O9-C10 154° | 0.7 |
| 5 | C1-C2-C4-N5 120°; C2-C4-N5-C6 -59°; C4-N5-C7-C8 17°; C7-C8-O9-C10 156° | 1.2 |

**C=C(C)CN(C)/C=C\OC(F)(F)F**

| conformer | shape | ΔE (kJ/mol) |
| --- | --- | --- |
| 1 | C1-C2-C4-N5 -121°; C2-C4-N5-C6 61°; C4-N5-C7-C8 156°; C7-C8-O9-C10 -117°; C8-O9-C10-F11 63° | 0.0 |
| 2 | C1-C2-C4-N5 120°; C2-C4-N5-C6 -62°; C4-N5-C7-C8 -155°; C7-C8-O9-C10 -122°; C8-O9-C10-F11 -176° | 2.2 |
| 3 | C1-C2-C4-N5 3°; C2-C4-N5-C6 80°; C4-N5-C7-C8 -6°; C7-C8-O9-C10 141°; C8-O9-C10-F11 63° | 2.9 |
| 4 | C1-C2-C4-N5 8°; C2-C4-N5-C6 76°; C4-N5-C7-C8 161°; C7-C8-O9-C10 120°; C8-O9-C10-F11 178° | 3.7 |
| 5 | C1-C2-C4-N5 116°; C2-C4-N5-C6 -78°; C4-N5-C7-C8 -32°; C7-C8-O9-C10 -127°; C8-O9-C10-F11 -179° | 5.5 |

**C=C(C)CN(C)/C=C/Oc1ccccc1**

| conformer | shape | ΔE (kJ/mol) |
| --- | --- | --- |
| 1 | C1-C2-C4-N5 -119°; C2-C4-N5-C6 59°; C4-N5-C7-C8 151°; C7-C8-O9-C10 132°; C8-O9-C10-C11 169° | 0.0 |
| 2 | C1-C2-C4-N5 9°; C2-C4-N5-C6 73°; C4-N5-C7-C8 156°; C7-C8-O9-C10 133°; C8-O9-C10-C11 165° | 3.1 |
| 3 | C1-C2-C4-N5 -13°; C2-C4-N5-C6 -76°; C4-N5-C7-C8 145°; C7-C8-O9-C10 137°; C8-O9-C10-C11 -17° | 3.3 |